# Deprotonation enthalpies, calculated (isolated molecules, 298.15 K, machine-learned potential, ±0.02 eV)

## C#CC1NCC1CO

ion formed	atom	deprotonation enthalpy (eV)
C#CC1NCC1C[O-]	O	15.881
[C-]#CC1NCC1CO	C	15.967
C#CC1[N-]CC1CO	N	16.267

## C#CC1NCCC1C=O

ion formed	atom	deprotonation enthalpy (eV)
C#CC1NCC[C-]1C=O	C	15.557
[C-]#CC1NCCC1C=O	C	16.013
C#CC1[N-]CCC1C=O	N	16.219

## C#CC1NCCC1F

ion formed	atom	deprotonation enthalpy (eV)
[C-]#CC1NCCC1F	C	16.077
C#CC1[N-]CCC1F	N	16.511

## C#CC1OCCS1

ion formed	atom	deprotonation enthalpy (eV)
[C-]#CC1OCCS1	C	16.053

## C#CC1SCCC(C)S1

ion formed	atom	deprotonation enthalpy (eV)
[C-]#CC1SCCC(C)S1	C	15.887

## C#CC1SCCCC1N

ion formed	atom	deprotonation enthalpy (eV)
[C-]#CC1SCCCC1N	C	15.999
C#CC1SCCCC1[NH-]	N	16.715